# Conformers, computed (gas phase, atoms numbered as in the SMILES, hydrogens last, from a machine-learned potential, ±0.4 kJ/mol)

## C=C[C@H](O)C(=O)COC(F)(F)F

conformer,shape,energy above the lowest (kJ/mol)
1,C1-C2-C3-O4 8°; C2-C3-O4-H17 -116°; C2-C3-C5-O6 118°; C3-C5-C7-O8 -25°; C5-C7-O8-C9 -91°; hydrogen bond O4-H···O6 2.00 Å,0.00
2,C1-C2-C3-O4 -131°; C2-C3-O4-H17 -112°; C2-C3-C5-O6 112°; C3-C5-C7-O8 -31°; C5-C7-O8-C9 167°; hydrogen bond O4-H···O6 2.02 Å,1.01
3,C1-C2-C3-O4 -127°; C2-C3-O4-H17 -129°; C2-C3-C5-O6 126°; C3-C5-C7-O8 -171°; C5-C7-O8-C9 92°; hydrogen bond O4-H···O6 2.01 Å,5.64
4,C1-C2-C3-O4 -126°; C2-C3-O4-H17 -128°; C2-C3-C5-O6 126°; C3-C5-C7-O8 -172°; C5-C7-O8-C9 180°; hydrogen bond O4-H···O6 2.00 Å,6.04

## C=C[C@H](O)C(=O)CP(C)C

conformer,shape,energy above the lowest (kJ/mol)
1,C1-C2-C3-O4 -127°; C2-C3-O4-H15 -117°; C2-C3-C5-O6 115°; C3-C5-C7-P8 -86°; C5-C7-P8-C9 -75°; hydrogen bond O4-H···O6 1.98 Å,0.00
2,C1-C2-C3-O4 -126°; C2-C3-O4-H15 -123°; C2-C3-C5-O6 120°; C3-C5-C7-P8 -78°; C5-C7-P8-C9 -172°; hydrogen bond O4-H···O6 1.97 Å,0.16
3,C1-C2-C3-O4 -124°; C2-C3-O4-H15 -127°; C2-C3-C5-O6 126°; C3-C5-C7-P8 102°; C5-C7-P8-C9 -179°; hydrogen bond O4-H···O6 1.97 Å,1.49
4,C1-C2-C3-O4 6°; C2-C3-O4-H15 -120°; C2-C3-C5-O6 121°; C3-C5-C7-P8 97°; C5-C7-P8-C9 67°; hydrogen bond O4-H···O6 1.97 Å,2.94
5,C1-C2-C3-O4 -124°; C2-C3-O4-H15 -117°; C2-C3-C5-O6 114°; C3-C5-C7-P8 -109°; C5-C7-P8-C9 68°; hydrogen bond O4-H···O6 1.97 Å,6.87

## C=C[C@H](O)C(=O)CS

conformer,shape,energy above the lowest (kJ/mol)
1,C1-C2-C3-O4 9°; C2-C3-O4-H13 -116°; C2-C3-C5-O6 116°; C3-C5-C7-S8 -85°; C5-C7-S8-H16 -61°; hydrogen bond O4-H···O6 1.99 Å,0.00
2,C1-C2-C3-O4 -127°; C2-C3-O4-H13 -129°; C2-C3-C5-O6 125°; C3-C5-C7-S8 -150°; C5-C7-S8-H16 -40°; hydrogen bond O4-H···O6 2.00 Å,1.27
3,C1-C2-C3-O4 8°; C2-C3-O4-H13 -126°; C2-C3-C5-O6 126°; C3-C5-C7-S8 -153°; C5-C7-S8-H16 -37°; hydrogen bond O4-H···O6 1.99 Å,1.65
4,C1-C2-C3-O4 -122°; C2-C3-O4-H13 -127°; C2-C3-C5-O6 125°; C3-C5-C7-S8 -58°; C5-C7-S8-H16 82°; hydrogen bond O4-H···O6 1.98 Å,2.67
5,C1-C2-C3-O4 8°; C2-C3-O4-H13 -123°; C2-C3-C5-O6 124°; C3-C5-C7-S8 -57°; C5-C7-S8-H16 79°; hydrogen bond O4-H···O6 1.97 Å,4.57

## C=C[C@H](O)C(=O)Cc1ccncc1

conformer,shape,energy above the lowest (kJ/mol)
1,C1-C2-C3-O4 -124°; C2-C3-O4-H18 -122°; C2-C3-C5-O6 120°; C3-C5-C7-C8 -65°; C5-C7-C8-C9 117°; hydrogen bond O4-H···O6 1.98 Å,0.00
2,C1-C2-C3-O4 -124°; C2-C3-O4-H18 -127°; C2-C3-C5-O6 125°; C3-C5-C7-C8 101°; C5-C7-C8-C9 -121°; hydrogen bond O4-H···O6 1.99 Å,0.33
3,C1-C2-C3-O4 9°; C2-C3-O4-H18 -122°; C2-C3-C5-O6 123°; C3-C5-C7-C8 -63°; C5-C7-C8-C9 -62°; hydrogen bond O4-H···O6 1.97 Å,1.73
4,C1-C2-C3-O4 9°; C2-C3-O4-H18 -120°; C2-C3-C5-O6 120°; C3-C5-C7-C8 -70°; C5-C7-C8-C9 -69°; hydrogen bond O4-H···O6 1.98 Å,2.00

## C=CCC(=O)[C@H](O)OC

conformer,shape,energy above the lowest (kJ/mol)
1,C1-C2-C3-C4 -128°; C2-C3-C4-O5 -13°; C3-C4-C6-O7 -179°; C4-C6-O7-H16 -14°; C4-C6-O8-C9 -177°; hydrogen bond O7-H···O5 2.02 Å,0.00
2,C1-C2-C3-C4 -113°; C2-C3-C4-O5 -99°; C3-C4-C6-O7 -170°; C4-C6-O7-H16 -20°; C4-C6-O8-C9 -176°; hydrogen bond O7-H···O5 2.05 Å,0.23
3,C1-C2-C3-C4 -114°; C2-C3-C4-O5 -94°; C3-C4-C6-O7 -170°; C4-C6-O7-H16 -19°; C4-C6-O8-C9 -176°; hydrogen bond O7-H···O5 2.04 Å,0.31
4,C1-C2-C3-C4 126°; C2-C3-C4-O5 0°; C3-C4-C6-O7 -175°; C4-C6-O7-H16 -17°; C4-C6-O8-C9 -177°; hydrogen bond O7-H···O5 2.03 Å,0.47
5,C1-C2-C3-C4 17°; C2-C3-C4-O5 -100°; C3-C4-C6-O7 -168°; C4-C6-O7-H16 -22°; C4-C6-O8-C9 -176°; hydrogen bond O7-H···O5 2.06 Å,3.07

## C=CC[C@H](O)C(=O)CCCO

conformer,shape,energy above the lowest (kJ/mol)
1,C1-C2-C3-C4 -124°; C2-C3-C4-O5 -62°; C3-C4-O5-H18 -107°; C3-C4-C6-O7 105°; C4-C6-C8-C9 145°; hydrogen bond O5-H···O7 2.02 Å,0.00
2,C1-C2-C3-C4 -110°; C2-C3-C4-O5 67°; C3-C4-O5-H18 -119°; C3-C4-C6-O7 121°; C4-C6-C8-C9 -160°; hydrogen bond O5-H···O7 2.00 Å,0.82
3,C1-C2-C3-C4 -102°; C2-C3-C4-O5 54°; C3-C4-O5-H18 -31°; C3-C4-C6-O7 -6°; C4-C6-C8-C9 -121°; hydrogen bond O11-H···O5 2.03 Å,1.85
4,C1-C2-C3-C4 -128°; C2-C3-C4-O5 -162°; C3-C4-O5-H18 -121°; C3-C4-C6-O7 117°; C4-C6-C8-C9 -156°; hydrogen bond O5-H···O7 1.96 Å,2.31
5,C1-C2-C3-C4 -122°; C2-C3-C4-O5 -60°; C3-C4-O5-H18 -172°; C3-C4-C6-O7 -91°; C4-C6-C8-C9 120°; hydrogen bond O5-H···O11 1.92 Å,4.23